Computed bond lengths and angles (gas phase, atoms numbered as in the SMILES, hydrogens last)

O=C[C@@H](C[C@](Cl)(/C=N\O)n1ccnn1)c1ccnnn1:

| bond | length (Å) |
| --- | --- |
| O1=C2 | 1.203 |
| C2-C3 | 1.522 |
| C3-C4 | 1.538 |
| C4-C5 | 1.526 |
| C5-Cl6 | 1.805 |
| C5-C7 | 1.513 |
| C7=N8 | 1.274 |
| N8-O9 | 1.390 |
| C5-N10 | 1.457 |
| N10:C11 | 1.353 |
| C11:C12 | 1.369 |
| C12:N13 | 1.361 |
| N13:N14 | 1.299 |
| C3-C15 | 1.507 |
| C15:C16 | 1.383 |
| C16:C17 | 1.380 |
| C17:N18 | 1.337 |
| N18:N19 | 1.320 |
| N19:N20 | 1.321 |
| N14:N10 | 1.352 |
| N20:C15 | 1.340 |

| angle | value (degrees) |
| --- | --- |
| O1-C2-C3 | 123.4 |
| C2-C3-C4 | 107.8 |
| C2-C3-C15 | 108.3 |
| C4-C3-C15 | 112.4 |
| C3-C4-C5 | 112.2 |
| C4-C5-Cl6 | 107.5 |
| C4-C5-C7 | 118.7 |
| C4-C5-N10 | 109.5 |
| Cl6-C5-C7 | 105.8 |
| Cl6-C5-N10 | 107.5 |
| C7-C5-N10 | 107.4 |
| C5-C7-N8 | 130.6 |
| C7-N8-O9 | 114.5 |
| C5-N10-C11 | 128.4 |

C=C(C)[C@@H]1C[N@@]1Cc1ccccc1:

| bond | length (Å) |
| --- | --- |
| C1=C2 | 1.333 |
| C2-C3 | 1.499 |
| C2-C4 | 1.486 |
| C4-C5 | 1.493 |
| C5-N6 | 1.458 |
| N6-C7 | 1.459 |
| C7-C8 | 1.505 |
| C8:C9 | 1.396 |
| C9:C10 | 1.388 |
| C10:C11 | 1.393 |
| C11:C12 | 1.389 |
| C12:C13 | 1.393 |
| N6-C4 | 1.453 |
| C13:C8 | 1.392 |

| angle | value (degrees) |
| --- | --- |
| C1-C2-C3 | 123.3 |
| C1-C2-C4 | 121.8 |
| C3-C2-C4 | 114.8 |
| C2-C4-C5 | 121.6 |
| C2-C4-N6 | 119.0 |
| C5-C4-N6 | 59.3 |
| C4-C5-N6 | 59.0 |
| C5-N6-C7 | 114.7 |
| C5-N6-C4 | 61.7 |
| C7-N6-C4 | 114.1 |
| N6-C7-C8 | 110.8 |
| C7-C8-C9 | 120.3 |
| C7-C8-C13 | 120.7 |
| C9-C8-C13 | 119.0 |

C=CCOC(=O)c1cccc(-c2ccccc2)c1:

| bond | length (Å) |
| --- | --- |
| C1=C2 | 1.331 |
| C2-C3 | 1.492 |
| C3-O4 | 1.443 |
| O4-C5 | 1.343 |
| C5=O6 | 1.207 |
| C5-C7 | 1.487 |
| C7:C8 | 1.394 |
| C8:C9 | 1.389 |
| C9:C10 | 1.389 |
| C10:C11 | 1.398 |
| C11-C12 | 1.479 |
| C12:C13 | 1.397 |
| C13:C14 | 1.389 |
| C14:C15 | 1.391 |
| C15:C16 | 1.390 |
| C16:C17 | 1.389 |
| C11:C18 | 1.394 |
| C18:C7 | 1.392 |
| C17:C12 | 1.397 |

| angle | value (degrees) |
| --- | --- |
| C1-C2-C3 | 122.6 |
| C2-C3-O4 | 111.3 |
| C3-O4-C5 | 115.2 |
| O4-C5-O6 | 123.5 |
| O4-C5-C7 | 112.3 |
| O6-C5-C7 | 124.2 |
| C5-C7-C8 | 122.1 |
| C5-C7-C18 | 117.6 |
| C8-C7-C18 | 120.4 |
| C7-C8-C9 | 119.2 |
| C8-C9-C10 | 120.3 |
| C9-C10-C11 | 120.9 |
| C10-C11-C12 | 120.9 |
| C10-C11-C18 | 118.4 |